**Computed geometry (gas phase, Å, at the energy minimum)**

CC(=O)C/C=C\C(=O)CC(C)C, C10H16O2:

28
C10H16O2
C 2.9468 -0.7061 -2.1633
C 2.0808 0.4100 -1.6531
O 2.2414 0.9140 -0.5658
C 1.0000 0.8885 -2.6172
C -0.1500 1.5751 -1.9498
C -0.9641 1.0198 -1.0421
C -0.8458 -0.3753 -0.5583
O -0.0875 -1.1784 -1.0771
C -1.6867 -0.7394 0.6369
C -1.2162 -0.0127 1.9056
C 0.2348 -0.3516 2.2244
C -2.1309 -0.3681 3.0701
H 3.2757 -0.5044 -3.1830
H 3.8024 -0.8453 -1.5101
H 2.3413 -1.6128 -2.1820
H 1.4895 1.5698 -3.3173
H 0.6568 0.0268 -3.1893
H -0.3254 2.6111 -2.2099
H -1.7520 1.6216 -0.6076
H -2.7278 -0.4732 0.4342
H -1.6229 -1.8182 0.7805
H -1.2865 1.0647 1.7288
H 0.3472 -1.4274 2.3732
H 0.9111 -0.0478 1.4259
H 0.5496 0.1500 3.1393
H -3.1686 -0.1115 2.8565
H -1.8289 0.1596 3.9744
H -2.0839 -1.4389 3.2763

Rotational constants (GHz): 1.630, 0.542, 0.492

CSC[C@H](F)OC(F)(F)F, C4H6F4OS:

16
C4H6F4OS
C 0.7924 -0.7526 2.0430
S 1.6804 0.5718 1.2020
C 0.3186 1.4963 0.4743
C -0.1616 0.9398 -0.8408
F -1.0541 1.8179 -1.3965
O -0.8349 -0.2710 -0.5936
C -0.8581 -1.1585 -1.6125
F 0.3648 -1.6013 -1.9113
F -1.5927 -2.1854 -1.2318
F -1.3718 -0.6483 -2.7261
H 0.0229 -0.3357 2.6886
H 1.5275 -1.2674 2.6566
H 0.3513 -1.4525 1.3415
H -0.5196 1.5566 1.1679
H 0.6869 2.5038 0.2912
H 0.6482 0.7864 -1.5522

Rotational constants (GHz): 1.645, 0.764, 0.607

C#Cc1cnc2nc(C(C)C)n(CC[C@H]3CCCC[C@H]3C=C)c2c1, C21H27N3:

51
C21H27N3
C 4.3708 3.8125 3.3928
C 4.0661 3.0019 2.5514
C 3.7103 2.0472 1.5503
C 4.4171 2.0224 0.3278
N 4.1760 1.1847 -0.6744
C 3.1813 0.3222 -0.4660
N 2.7404 -0.6357 -1.3504
C 1.7543 -1.2411 -0.7311
C 1.0029 -2.4079 -1.2931
C 0.9872 -2.3549 -2.8150
C 1.6302 -3.7114 -0.7918
N 1.5157 -0.7479 0.5344
C 0.4394 -1.0719 1.4546
C -0.6657 -0.0197 1.4313
C -1.4113 0.0486 0.1012
C -2.4278 -1.0828 -0.0513
C -3.0943 -1.0457 -1.4224
C -3.7591 0.3052 -1.6656
C -2.7629 1.4475 -1.4881
C -2.0731 1.4237 -0.1163
C -3.0151 1.7927 0.9924
C -2.8260 2.8237 1.8161
C 2.4207 0.2709 0.7195
C 2.6702 1.1411 1.7647
H 4.6408 4.5246 4.1322
H 5.2181 2.7352 0.1818
H -0.0273 -2.3580 -0.9341
H 0.4428 -3.2129 -3.2086
H 0.5094 -1.4438 -3.1720
H 2.0031 -2.3694 -3.2031
H 1.6525 -3.7564 0.2974
H 2.6546 -3.7902 -1.1543
H 1.0657 -4.5677 -1.1594
H 0.8690 -1.1489 2.4545
H 0.0566 -2.0565 1.1947
H -0.2210 0.9538 1.6524
H -1.3667 -0.2300 2.2425
H -0.6761 -0.0525 -0.7077
H -1.9448 -2.0507 0.1055
H -3.1877 -0.9925 0.7308
H -2.3346 -1.2172 -2.1921
H -3.8245 -1.8513 -1.5119
H -4.1845 0.3415 -2.6692
H -4.5936 0.4271 -0.9700
H -1.9902 1.3624 -2.2581
H -3.2549 2.4103 -1.6331
H -1.2738 2.1711 -0.1219
H -3.9036 1.1835 1.1212
H -3.5338 3.0597 2.5978
H -1.9570 3.4630 1.7223
H 2.1143 1.1404 2.6916

Rotational constants (GHz): 0.298, 0.177, 0.129

C#Cc1cnc2nc(C(C)C)n(CC[C@H]3CCCC[C@@H]3C=C)c2c1, C21H27N3:

51
C21H27N3
C 3.1313 5.5869 2.3622
C 3.0256 4.4099 2.1141
C 2.9080 3.0166 1.8220
C 4.0719 2.2540 1.5821
N 4.0866 0.9532 1.3146
C 2.8891 0.3691 1.2730
N 2.6499 -0.9642 1.0342
C 1.3453 -1.0908 1.0957
C 0.6348 -2.4017 0.9654
C 1.4481 -3.3695 0.1161
C 0.3635 -2.9800 2.3569
N 0.6894 0.0926 1.3606
C -0.7396 0.3567 1.4199
C -1.2618 1.2720 0.3103
C -1.3736 0.6917 -1.1058
C 0.0011 0.4255 -1.7297
C -0.1029 -0.0537 -3.1711
C -0.9499 -1.3168 -3.2439
C -2.3297 -1.0637 -2.6531
C -2.2627 -0.5555 -1.2024
C -3.6710 -0.3891 -0.6979
C -4.3713 0.7442 -0.6507
C 1.6714 1.0481 1.4841
C 1.6561 2.4008 1.7742
H 3.2261 6.6215 2.5792
H 5.0317 2.7521 1.6188
H -0.3227 -2.2289 0.4703
H 0.9161 -4.3159 0.0232
H 2.4181 -3.5499 0.5738
H 1.6233 -2.9663 -0.8803
H -0.2350 -2.3030 2.9669
H 1.3069 -3.1570 2.8724
H -0.1682 -3.9274 2.2738
H -0.9471 0.8245 2.3846
H -1.2585 -0.5991 1.4169
H -2.2448 1.6092 0.6379
H -0.6272 2.1596 0.2629
H -1.8465 1.4718 -1.7157
H 0.5309 -0.3374 -1.1542
H 0.6047 1.3339 -1.6679
H 0.8935 -0.2349 -3.5756
H -0.5632 0.7255 -3.7862
H -0.4543 -2.1169 -2.6843
H -1.0431 -1.6614 -4.2747
H -2.8522 -0.3107 -3.2507
H -2.9379 -1.9699 -2.6884
H -1.7937 -1.3535 -0.6154
H -4.1719 -1.3105 -0.4175
H -5.4033 0.7446 -0.3311
H -3.9452 1.6982 -0.9316
H 0.7540 2.9653 1.9621

Rotational constants (GHz): 0.336, 0.164, 0.138

CC(C)[C@]12CCN[C@H]1CSCC[C@H]2S(N)(=O)=O, C11H22N2O2S2:

39
C11H22N2O2S2
C 1.3011 0.2718 2.3677
C 0.7740 -0.8488 1.4713
C -0.2608 -1.6555 2.2548
C 0.2679 -0.3681 0.0683
C -0.2265 -1.5957 -0.7308
C 1.0595 -2.3437 -1.0666
N 2.1115 -1.3169 -1.0406
C 1.5167 0.0012 -0.7790
C 1.2402 0.7719 -2.0785
S 1.3867 2.5622 -1.9369
C -0.1251 2.9486 -1.0404
C -0.2847 2.2317 0.2972
C -0.7753 0.7651 0.2967
S -2.3127 0.7157 -0.6393
N -3.0451 -0.6639 -0.1081
O -3.1050 1.8025 -0.1497
O -2.0604 0.5802 -2.0430
H 2.0567 0.8830 1.8775
H 1.7609 -0.1673 3.2527
H 0.5005 0.9275 2.7151
H 1.6195 -1.5061 1.2631
H 0.1426 -1.9019 3.2371
H -0.5208 -2.5918 1.7658
H -1.1848 -1.0964 2.4148
H -0.9365 -2.2072 -0.1836
H -0.7015 -1.2635 -1.6516
H 0.9910 -2.8378 -2.0360
H 1.2740 -3.1137 -0.3218
H 2.6563 -1.3094 -1.8888
H 2.2205 0.5955 -0.1935
H 2.0156 0.5100 -2.8009
H 0.2780 0.5173 -2.5218
H -0.0542 4.0189 -0.8473
H -0.9823 2.7954 -1.6921
H 0.6635 2.2678 0.8289
H -1.0095 2.7956 0.8848
H -1.1830 0.6028 1.2962
H -3.1319 -1.3422 -0.8512
H -3.9366 -0.4348 0.3094

Rotational constants (GHz): 0.451, 0.424, 0.318

CC(C)[C@]12CCN[C@@H]1CSCC[C@H]2S(N)(=O)=O, C11H22N2O2S2:

39
C11H22N2O2S2
C -2.4774 0.5523 -0.9896
C -1.2302 -0.3126 -1.1779
C -0.9185 -0.3695 -2.6793
C -0.0209 0.1545 -0.3100
C 0.5781 1.4690 -0.8929
C 2.0371 1.1577 -1.2254
N 2.0216 -0.2875 -1.4507
C 1.1761 -0.8446 -0.3882
C 0.8975 -2.3055 -0.7045
S -0.0555 -3.2294 0.5399
C -0.1545 -2.1204 1.9650
C -1.0989 -0.9305 1.8068
C -0.5245 0.3290 1.1479
S 0.6239 1.1132 2.3264
N 0.3502 2.7321 2.1131
O 1.9906 0.8818 1.9663
O 0.1567 0.7819 3.6382
H -2.2449 1.6105 -1.1304
H -2.9433 0.4323 -0.0123
H -3.2221 0.2797 -1.7373
H -1.4769 -1.3264 -0.8574
H 0.0878 -0.7217 -2.8882
H -1.6371 -1.0290 -3.1669
H -1.0248 0.6135 -3.1405
H 0.0430 1.7433 -1.7985
H 0.4868 2.3082 -0.2103
H 2.3770 1.6754 -2.1214
H 2.6823 1.4396 -0.3885
H 2.9546 -0.6766 -1.3972
H 1.7007 -0.8070 0.5683
H 1.8606 -2.8044 -0.8152
H 0.3650 -2.4066 -1.6465
H -0.5519 -2.7765 2.7394
H 0.8390 -1.8199 2.2965
H -1.9636 -1.2475 1.2241
H -1.4615 -0.6477 2.7934
H -1.3204 1.0750 1.1373
H -0.1295 3.1088 2.9195
H 1.2278 3.2055 1.9469

Rotational constants (GHz): 0.502, 0.384, 0.320